# Reaction enthalpies from bond strengths, calculated (gas phase, 298.15 K, bond dissociation enthalpies in kJ/mol, from a machine-learned potential, ±3 kJ/mol)

N#Cc1ccc(CC(N)C2CO2)cc1 + hydrogen peroxide, OO -> hydroxylamine, NO + N#Cc1ccc(CC(O)C2CO2)cc1; broken N-C in N#Cc1ccc(CC(N)C2CO2)cc1 360.2, O-O in hydrogen peroxide, OO 209.5; formed N-O in hydroxylamine, NO 265.9, C-O in N#Cc1ccc(CC(O)C2CO2)cc1 400.7; ΔH 569.7 - 666.6 = -96.9 kJ/mol